# Conformers, calculated (gas phase, atoms numbered as in the SMILES, hydrogens last, machine-learned potential, ±0.1 kcal/mol)

## C[Si](C)(C)[C@H]1O[C@H](C=O)C[C@@H]2CCCCC[C@H]21

conformer	shape	energy above the lowest (kcal/mol)
1	C1-Si2-C5-O6 37°; O6-C7-C8-O9 172°; Si2 on C5 axial; C8 on C7 equatorial; C12 on C11 equatorial; C16 on C17 equatorial	0.00
2	C1-Si2-C5-O6 -93°; O6-C7-C8-O9 174°; Si2 on C5 axial; C8 on C7 equatorial; C12 on C11 equatorial; C16 on C17 equatorial	0.09
3	C1-Si2-C5-O6 -51°; O6-C7-C8-O9 -10°	1.36
4	C1-Si2-C5-O6 38°; O6-C7-C8-O9 -2°; Si2 on C5 axial; C8 on C7 equatorial; C12 on C11 equatorial; C16 on C17 equatorial	2.42
5	C1-Si2-C5-O6 30°; O6-C7-C8-O9 -1°; Si2 on C5 axial; C8 on C7 equatorial; C12 on C11 equatorial; C16 on C17 equatorial	2.50

## C[Si](C)(C)[C@H]1O[C@H](C=O)C[C@@H]2CCCCC[C@@H]21

conformer	shape	energy above the lowest (kcal/mol)
1	C1-Si2-C5-O6 -56°; O6-C7-C8-O9 -151°	0.00
2	C1-Si2-C5-O6 -56°; O6-C7-C8-O9 -149°	2.38
3	C1-Si2-C5-O6 158°; O6-C7-C8-O9 1°; Si2 on C5 equatorial; C8 on C7 axial; C12 on C11 axial; C16 on C17 equatorial	3.02
4	C1-Si2-C5-O6 -56°; O6-C7-C8-O9 -7°	3.12

## C=C[C@H]1Cc2nc(O[C@@]3(C)Cc4conc4C[C@H]3F)oc2C1

conformer	shape	energy above the lowest (kcal/mol)
1	C1-C2-C3-C4 119°; N6-C7-O8-C9 0°; C7-O8-C9-C10 60°	0.00
2	C1-C2-C3-C4 121°; N6-C7-O8-C9 2°; C7-O8-C9-C10 60°	0.25
3	C1-C2-C3-C4 120°; N6-C7-O8-C9 -2°; C7-O8-C9-C10 -66°	0.45
4	C1-C2-C3-C4 121°; N6-C7-O8-C9 -1°; C7-O8-C9-C10 -66°	0.74
5	C1-C2-C3-C4 -132°; N6-C7-O8-C9 1°; C7-O8-C9-C10 61°	0.85

## C=C[C@H]1Cc2nc(O[C@@]3(C)Cc4conc4C[C@@H]3F)oc2C1

conformer	shape	energy above the lowest (kcal/mol)
1	C1-C2-C3-C4 119°; N6-C7-O8-C9 13°; C7-O8-C9-C10 62°	0.00
2	C1-C2-C3-C4 8°; N6-C7-O8-C9 -3°; C7-O8-C9-C10 -62°	0.82
3	C1-C2-C3-C4 -16°; N6-C7-O8-C9 -3°; C7-O8-C9-C10 -62°	1.25
4	C1-C2-C3-C4 119°; N6-C7-O8-C9 4°; C7-O8-C9-C10 176°	1.63
5	C1-C2-C3-C4 121°; N6-C7-O8-C9 5°; C7-O8-C9-C10 176°	1.97

## C=CON[C@H]1[C@@H](C#N)CCC[C@H]1O

conformer	shape	energy above the lowest (kcal/mol)
1	C1-C2-O3-N4 1°; C2-O3-N4-C5 126°; O3-N4-C5-C6 48°; C11-C12-O13-H27 58°; N4 on C5 equatorial; C7 on C6 axial; O13 on C12 axial	0.00
2	C1-C2-O3-N4 5°; C2-O3-N4-C5 134°; O3-N4-C5-C6 163°; C11-C12-O13-H27 169°; N4 on C5 equatorial; C7 on C6 axial; O13 on C12 axial	0.22
3	C1-C2-O3-N4 0°; C2-O3-N4-C5 101°; O3-N4-C5-C6 60°; C11-C12-O13-H27 -159°; N4 on C5 equatorial; C7 on C6 axial; O13 on C12 axial	1.01
4	C1-C2-O3-N4 1°; C2-O3-N4-C5 156°; O3-N4-C5-C6 171°; C11-C12-O13-H27 88°; N4 on C5 axial; C7 on C6 equatorial; O13 on C12 equatorial	1.14
5	C1-C2-O3-N4 -174°; C2-O3-N4-C5 116°; O3-N4-C5-C6 50°; C11-C12-O13-H27 -61°; N4 on C5 equatorial; C7 on C6 axial; O13 on C12 axial	1.61

## C=CON[C@H]1[C@@H](O)CCC[C@@H]1C#N

conformer	shape	energy above the lowest (kcal/mol)
1	C1-C2-O3-N4 -6°; C2-O3-N4-C5 -129°; O3-N4-C5-C6 72°; C5-C6-O7-H20 -58°; N4 on C5 equatorial; O7 on C6 axial; C12 on C11 equatorial	0.00
2	C1-C2-O3-N4 169°; C2-O3-N4-C5 -124°; O3-N4-C5-C6 76°; C5-C6-O7-H20 -48°; N4 on C5 equatorial; O7 on C6 axial; C12 on C11 equatorial	1.35
3	C1-C2-O3-N4 2°; C2-O3-N4-C5 -128°; O3-N4-C5-C6 -52°; C5-C6-O7-H20 -48°; N4 on C5 equatorial; O7 on C6 axial; C12 on C11 equatorial	2.78